Calculated reaction enthalpies from bond strengths (gas phase, 298.15 K, bond dissociation enthalpies in kJ/mol, from a machine-learned potential, ±2 kJ/mol):

ClCC1=NCCO1 + CCl → C + ClCC1=NCC(Cl)O1; broken H-C in ClCC1=NCCO1 400, C-Cl in CCl 350; formed H-C in C 438, C-Cl in ClCC1=NCC(Cl)O1 343; ΔH 750 - 781 = -31 kJ/mol

CC(C)(CO)CBr + CCl → CC(C)(C)CBr + OCCl; broken C-C in CC(C)(CO)CBr 338, C-Cl in CCl 350; formed C-C in CC(C)(C)CBr 348, C-Cl in OCCl 348; ΔH 688 - 696 = -8 kJ/mol

CS(=O)(=O)c1nc2ccc(S)cc2[nH]1 + F → CS(=O)(=O)c1nc2ccc(F)cc2[nH]1 + S; broken C-S in CS(=O)(=O)c1nc2ccc(S)cc2[nH]1 367, F-H in F 570; formed C-F in CS(=O)(=O)c1nc2ccc(F)cc2[nH]1 528, S-H in S 380; ΔH 937 - 908 = 29 kJ/mol